Calculated tautomeric equilibria (gas phase, 298.15 K, ±1.2 to 3 kJ/mol):

tautomer A: tautomer B, ΔH (A to B) (kJ/mol), ΔG (A to B) (kJ/mol)
S=C1CC(Br)C1: SC1=CC(Br)C1, 12.2, 11.0
S=C1CC(C2CO2)C1: SC1=CC(C2CO2)C1, 21.3, 18.7
C=C(C)C1=C(c2ccc(N)cc2)CCC1: C=C(C)C1CCC=C1c1ccc(N)cc1, 4.3, 4.4
C=C(C)C1CCCC1=C1C=CC(=N)C=C1: C=C(C)C1CCC=C1c1ccc(N)cc1, -75.1, -76.5
C=CC1CCC=C1OC(=C)O: C=CC1CCC=C1OC(C)=O, -106.5, -108.5
C=CCC1=CCCC1=CO: C=CCC1=CCCC1C=O, -14.7, -14.6
C=CCC1CCC=C1NC(=C)O: C=CCC1CCC=C1NC(C)=O, -102.6, -101.7
C=CCC1CCC=C1N=C(C)O: C=CCC1CCC=C1NC(C)=O, -41.9, -42.1
CC(=O)C1C=CCC1c1ccccc1: CC(=O)C1=CCCC1c1ccccc1, -13.9, -13.6
CC(O)=C1C=CCC1c1ccccc1: CC(=O)C1=CCCC1c1ccccc1, -30.0, -31.4
C=C(O)C1=CCCC1c1ccccc1: CC(=O)C1=CCCC1c1ccccc1, -42.6, -45.3
C=C(O)C1C=CCC1c1ccccc1: CC(=O)C1=CCCC1c1ccccc1, -62.1, -64.9
C=C(O)C1CCCC1=S: CC(=O)C1CCC=C1S, -42.7, -48.3
CC(=O)C1=C(S)CCC1: CC(=O)C1CCC=C1S, 25.6, 23.0
C=C(O)C1CCC=C1S: CC(=O)C1CCC=C1S, -45.0, -46.7
CC(O)=C1CCCC1=S: CC(=O)C1CCC=C1S, 26.8, 23.3